Geometry (calculated, isolated molecules, Å, at the energy minimum)

18
C9H7NO
H -1.720 2.193 2.598
H 0.202 -3.782 1.594
H -0.956 3.566 0.663
O 1.522 0.622 -2.149
C 0.062 -2.753 1.372
H 0.278 2.404 -1.194
C -0.098 -1.587 1.108
H -0.245 -1.956 -1.581
C 0.761 -1.579 -1.745
C -0.315 -0.186 0.878
C 0.869 -0.113 -1.435
C -0.759 2.505 0.693
N -0.965 0.432 1.882
C -0.086 1.868 -0.330
H 1.067 -1.725 -2.776
C 0.141 0.492 -0.264
C -1.183 1.738 1.775
H 1.426 -2.140 -1.089
SMILES: C#Cc1ncccc1C(C)=O

16
C8H4F3N
C -0.686 1.097 -2.982
F 1.109 -1.598 -1.749
C -0.029 1.679 1.664
C 0.358 -0.662 1.457
N -0.269 1.826 0.362
C -0.465 0.936 -1.809
H 0.599 -1.629 1.872
H -0.881 1.239 -4.016
C -0.200 0.736 -0.414
C 0.180 -1.737 -0.800
F -0.984 -1.970 -1.411
H 0.474 0.408 3.321
C 0.111 -0.533 0.099
H -0.094 2.582 2.256
F 0.488 -2.840 -0.108
C 0.288 0.466 2.260
SMILES: C#Cc1ncccc1C(F)(F)F

18
C8H8N2
H 1.548 -1.236 3.674
H -0.095 1.415 2.111
C 1.314 -1.065 2.652
H -1.590 -0.318 1.565
H 2.078 -1.215 -2.798
C 1.345 -0.860 -2.087
H -2.359 0.737 0.393
H -0.713 2.405 0.981
C 0.188 -0.224 -2.520
H 0.009 -0.079 -3.575
C -1.404 0.487 0.855
C -0.459 0.004 -0.218
H -1.638 0.704 -1.863
C 1.070 -0.889 1.483
C 0.742 -0.648 0.105
C -0.722 0.209 -1.567
N 1.630 -1.075 -0.803
N -0.944 1.649 1.613
SMILES: C#Cc1ncccc1CN

17
C8H7NO
C -1.574 -1.149 1.172
H -1.270 0.785 -2.425
H -2.489 -1.709 1.295
C -1.195 -0.686 -0.084
C -0.280 0.334 -2.515
H -1.031 -1.229 3.252
H 3.924 2.139 0.739
N 0.380 -0.201 2.172
C -0.762 -0.885 2.263
H -1.813 -0.881 -0.946
C 0.753 0.248 0.972
O 0.484 0.541 -1.341
C 1.982 0.980 0.886
C -0.010 0.029 -0.193
H 0.269 0.819 -3.314
C 3.014 1.596 0.802
H -0.383 -0.730 -2.735
SMILES: C#Cc1ncccc1OC